Distorted molecules: computed positions (Å) and forces (eV/Å, ±0.009); atoms in the order of the SMILES, hydrogens last

# NC/C=C\[C@H](C=O)c1ccc([N+](=O)[O-])cc1

Energy above the relaxed shape: 2.86 eV

atom x y z Fx Fy Fz
N1 3.03 -0.21 0.53 0.02 0.02 -0.01
C2 2.83 -1.33 1.45 0.02 -0.02 0.03
C3 1.69 -2.20 1.00 -0.02 0.04 0.00
C4 0.41 -1.82 0.94 -0.04 -0.04 -0.05
C5 -0.08 -0.45 1.32 -0.44 -0.23 -0.12
C6 -1.13 -0.51 2.41 -0.19 -0.12 0.02
O7 -1.59 -1.52 2.87 0.09 0.09 -0.01
C8 -0.67 0.27 0.12 6.54 2.75 1.31
C9 0.06 1.26 -0.54 1.51 0.65 0.24
C10 -0.47 1.90 -1.65 0.07 0.12 -0.09
C11 -1.73 1.54 -2.08 -0.32 0.91 -1.24
N12 -2.30 2.22 -3.26 0.22 0.25 -0.15
O13 -3.42 1.90 -3.61 -0.03 -0.07 0.06
O14 -1.61 3.07 -3.80 -0.04 0.03 -0.05
C15 -2.48 0.56 -1.46 -1.62 4.09 -5.85
C16 -1.77 0.15 -0.50 -7.75 -10.81 7.27
H17 3.90 0.28 0.76 -0.01 -0.01 0.00
H18 3.15 -0.56 -0.41 -0.01 0.00 0.00
H19 3.72 -1.96 1.57 -0.02 0.01 0.00
H20 2.62 -0.91 2.44 0.00 -0.01 -0.01
H21 1.93 -3.21 0.70 0.00 0.00 0.00
H22 -0.34 -2.52 0.61 0.00 0.02 0.01
H23 0.74 0.16 1.69 -0.04 0.06 -0.11
H24 -1.47 0.48 2.77 0.01 0.01 0.00
H25 1.05 1.50 -0.18 0.11 0.16 -0.09
H26 0.08 2.67 -2.17 -0.03 -0.03 0.02
H27 -3.46 0.31 -1.83 0.08 -0.31 0.42
H28 -2.51 -0.85 0.15 1.88 2.46 -1.58

# CP(C)COC(=O)O

Energy above the relaxed shape: 0.95 eV

atom x y z Fx Fy Fz
C1 -1.02 -1.50 -1.16 -4.16 -2.41 1.59
P2 -1.73 -0.15 -0.19 0.30 0.06 0.95
C3 -1.25 1.23 -1.21 2.28 0.70 -2.34
C4 -0.39 0.01 1.07 -0.01 4.42 0.28
O5 0.94 0.13 0.47 -0.87 -1.24 0.26
C6 1.90 0.13 1.38 1.23 1.56 -3.96
O7 1.81 0.31 2.53 -0.34 -0.38 3.24
O8 3.08 0.19 0.68 -1.47 -0.67 -0.32
H9 -0.07 -1.34 -1.44 3.26 0.46 -1.20
H10 -1.73 -1.70 -1.98 0.53 0.26 -0.17
H11 -1.12 -2.46 -0.55 0.44 1.16 -0.56
H12 -1.39 2.18 -0.71 -0.23 0.20 0.17
H13 -0.10 1.22 -1.55 -2.33 -0.18 0.82
H14 -1.83 1.24 -2.16 0.23 0.04 0.67
H15 -0.48 1.02 1.74 -0.27 -2.44 -1.64
H16 -0.44 -0.78 1.74 0.20 -1.69 1.29
H17 3.73 0.27 1.35 1.20 0.14 0.91